Effects of one substituent (calculated, gas phase, 298.15 K, ±0.02 eV)

**Bond dissociation enthalpy**

| substituent | molecule | product | bond dissociation enthalpy (eV) |
| --- | --- | --- | --- |
| sulfooxy | COCC(C)OS(=O)(=O)O | COC[CH]OS(=O)(=O)O + [CH3] | 4.042 |
| hydroxy | COCC(C)O | COC[CH]O + [CH3] | 3.796 |
| trifluoromethyl | COCC(C)C(F)(F)F | COC[CH]C(F)(F)F + [CH3] | 4.017 |
| carboxy | COCC(C)C(=O)O | COC[CH]C(=O)O + [CH3] | 3.655 |
| methylsulfonyl | COCC(C)S(C)(=O)=O | COC[CH]S(C)(=O)=O + [CH3] | 4.016 |
| ethyl | CCC(C)COC | CC[CH]COC + [CH3] | 3.867 |
| aminomethyl | COCC(C)CN | COC[CH]CN + [CH3] | 3.909 |
| methylthio | COCC(C)SC | COC[CH]SC + [CH3] | 3.585 |
| isopropyl | COCC(C)C(C)C | COC[CH]C(C)C + [CH3] | 3.827 |
| cyclopropyl | COCC(C)C1CC1 | COC[CH]C1CC1 + [CH3] | 3.813 |
| cyano | COCC(C)C#N | COC[CH]C#N + [CH3] | 3.626 |
| acetyl | COCC(C)C(C)=O | COC[CH]C(C)=O + [CH3] | 3.580 |
| chloro | COCC(C)Cl | COC[CH]Cl + [CH3] | 3.910 |
| methoxycarbonyl | COCC(C)C(=O)OC | COC[CH]C(=O)OC + [CH3] | 3.666 |
| dimethylamino | COCC(C)N(C)C | COC[CH]N(C)C + [CH3] | 3.460 |
| mercapto | COCC(C)S | COC[CH]S + [CH3] | 3.631 |
| phenyl | COCC(C)c1ccccc1 | COC[CH]c1ccccc1 + [CH3] | 3.397 |
| bromo | COCC(C)Br | COC[CH]Br + [CH3] | 3.951 |
| fluoro | COCC(C)F | COC[CH]F + [CH3] | 4.031 |
| methoxy | COCC(C)OC | CO[CH]COC + [CH3] | 3.745 |
| tert-butyl | COCC(C)C(C)(C)C | COC[CH]C(C)(C)C + [CH3] | 3.785 |
| vinyl | C=CC(C)COC | C=C[CH]COC + [CH3] | 3.291 |
| ethynyl | C#CC(C)COC | C#C[CH]COC + [CH3] | 3.457 |
| methyl | COCC(C)C | C[CH]COC + [CH3] | 3.882 |
| benzyl | COCC(C)Cc1ccccc1 | COC[CH]Cc1ccccc1 + [CH3] | 3.910 |
| carbamoyl | COCC(C)C(N)=O | COC[CH]C(N)=O + [CH3] | 3.747 |
| hydroxymethyl | COCC(C)CO | COC[CH]CO + [CH3] | 3.932 |
| amino | COCC(C)N | COC[CH]N + [CH3] | 3.624 |
| nitroamino | COCC(C)N[N+](=O)[O-] | COC[CH]N[N+](=O)[O-] + [CH3] | 3.708 |
| acetoxy | COCC(C)OC(C)=O | COC[CH]OC(C)=O + [CH3] | 3.919 |
| nitro | COCC(C)[N+](=O)[O-] | COC[CH][N+](=O)[O-] + [CH3] | 3.982 |
| H | CCCOC | [CH3] + [CH2]COC | 3.918 |
| formyl | COCC(C)C=O | COC[CH]C=O + [CH3] | 3.516 |
| acetamido | COCC(C)NC(C)=O | COC[CH]NC(C)=O + [CH3] | 3.661 |

**Proton affinity**

| substituent | molecule | product | proton affinity (eV) |
| --- | --- | --- | --- |
| methyl | CCSSCC=O | CC[SH+]SCC=O | 8.557 |
| benzyl | O=CCSSCCc1ccccc1 | O=CCS[SH+]CCc1ccccc1 | 8.566 |
| vinyl | C=CCSSCC=O | C=CC[SH+]SCC=O | 8.467 |
| 4-pyridyl | O=CCSSCc1ccncc1 | O=CCS[SH+]Cc1ccncc1 | 8.387 |
| 2-thienyl | O=CCSSCc1cccs1 | O=CCS[SH+]Cc1cccs1 | 8.575 |
| trifluoromethoxy | O=CCSSCOC(F)(F)F | O=CCS[SH+]COC(F)(F)F | 7.722 |
| fluoromethyl | O=CCSSCCF | O=CCS[SH+]CCF | 8.319 |
| H | CSSCC=O | C[SH+]SCC=O | 8.433 |